Calculated enthalpies of homolysis of C=CC(NC=CF)c1ccncc1 (isolated molecules, 298.15 K, ±0.6 kcal/mol)

bond,radicals formed,enthalpy of homolysis (kcal/mol)
C-C,[CH]=C + FC=CN[CH]c1ccncc1,79.7
C-N,C=C[CH]c1ccncc1 + [NH]C=CF,48.6
C-N,C=CC([NH])c1ccncc1 + [CH]=CF,102.0
C-F,[CH]=CNC(C=C)c1ccncc1 + [F],122.8
C-C,C=C[CH]NC=CF + [c]1ccncc1,79.6
C-H,[CH]=CC(NC=CF)c1ccncc1 + [H],111.7
C-H,C=[C]C(NC=CF)c1ccncc1 + [H],108.7
C-H,C=C[C](NC=CF)c1ccncc1 + [H],73.5
N-H,C=CC([N]C=CF)c1ccncc1 + [H],84.7
C-H,C=CC(N[C]=CF)c1ccncc1 + [H],109.5
C-H,C=CC(NC=[C]F)c1ccncc1 + [H],115.7
C-H,C=CC(NC=CF)c1[c]cncc1 + [H],113.4
C-H,C=CC(NC=CF)c1c[c]ncc1 + [H],107.4